Conformers (computed, isolated molecules, atoms numbered as in the SMILES, hydrogens last, machine-learned potential, ±0.1 kcal/mol):

CCO[C@@H]1CCC[C@H](Sc2ccccc2F)CC[C@@H]1F

| conformer | shape | relative energy (kcal/mol) |
| --- | --- | --- |
| 1 | C1-C2-O3-C4 166°; C2-O3-C4-C5 -174°; C7-C8-S9-C10 177°; C8-S9-C10-C11 124° | 0.00 |
| 2 | C1-C2-O3-C4 179°; C2-O3-C4-C5 -151°; C7-C8-S9-C10 -177°; C8-S9-C10-C11 123° | 0.05 |
| 3 | C1-C2-O3-C4 173°; C2-O3-C4-C5 65°; C7-C8-S9-C10 58°; C8-S9-C10-C11 -119° | 0.61 |
| 4 | C1-C2-O3-C4 -178°; C2-O3-C4-C5 71°; C7-C8-S9-C10 61°; C8-S9-C10-C11 -116° | 0.67 |
| 5 | C1-C2-O3-C4 80°; C2-O3-C4-C5 -132°; C7-C8-S9-C10 63°; C8-S9-C10-C11 -119° | 0.76 |

CCO[C@@H]1CCC[C@H](Sc2ccccc2F)CC[C@H]1F

| conformer | shape | relative energy (kcal/mol) |
| --- | --- | --- |
| 1 | C1-C2-O3-C4 72°; C2-O3-C4-C5 -110°; C7-C8-S9-C10 174°; C8-S9-C10-C11 117° | 0.00 |
| 2 | C1-C2-O3-C4 168°; C2-O3-C4-C5 -163°; C7-C8-S9-C10 170°; C8-S9-C10-C11 120° | 0.35 |
| 3 | C1-C2-O3-C4 175°; C2-O3-C4-C5 -163°; C7-C8-S9-C10 168°; C8-S9-C10-C11 -77° | 0.55 |
| 4 | C1-C2-O3-C4 178°; C2-O3-C4-C5 -87°; C7-C8-S9-C10 166°; C8-S9-C10-C11 -7° | 1.12 |
| 5 | C1-C2-O3-C4 -83°; C2-O3-C4-C5 -91°; C7-C8-S9-C10 172°; C8-S9-C10-C11 122° | 1.19 |

O=CCSC(=O)CCC(=O)O

| conformer | shape | relative energy (kcal/mol) |
| --- | --- | --- |
| 1 | O1-C2-C3-S4 131°; C2-C3-S4-C5 83°; C3-S4-C5-O6 1°; S4-C5-C7-C8 154°; C5-C7-C8-C9 -65° | 0.00 |
| 2 | O1-C2-C3-S4 -124°; C2-C3-S4-C5 -85°; C3-S4-C5-O6 -1°; S4-C5-C7-C8 156°; C5-C7-C8-C9 -67° | 0.19 |
| 3 | O1-C2-C3-S4 171°; C2-C3-S4-C5 -62°; C3-S4-C5-O6 0°; S4-C5-C7-C8 -156°; C5-C7-C8-C9 64° | 0.27 |
| 4 | O1-C2-C3-S4 167°; C2-C3-S4-C5 -62°; C3-S4-C5-O6 2°; S4-C5-C7-C8 -178°; C5-C7-C8-C9 -178° | 1.64 |
| 5 | O1-C2-C3-S4 1°; C2-C3-S4-C5 -180°; C3-S4-C5-O6 0°; S4-C5-C7-C8 161°; C5-C7-C8-C9 -66° | 1.80 |

COC(=O)[C@@]1(S)CCCC[C@H](/C=N/O)C1

| conformer | shape | relative energy (kcal/mol) |
| --- | --- | --- |
| 1 | C1-O2-C3-O4 2°; O2-C3-C5-S6 69°; C3-C5-S6-H19 -71°; C10-C11-C12-N13 -119°; C12-N13-O14-H30 -180° | 0.00 |
| 2 | C1-O2-C3-O4 2°; O2-C3-C5-S6 110°; C3-C5-S6-H19 52°; C10-C11-C12-N13 -4°; C12-N13-O14-H30 180° | 0.19 |
| 3 | C1-O2-C3-O4 2°; O2-C3-C5-S6 107°; C3-C5-S6-H19 53°; C10-C11-C12-N13 -116°; C12-N13-O14-H30 180° | 0.34 |
| 4 | C1-O2-C3-O4 -2°; O2-C3-C5-S6 -77°; C3-C5-S6-H19 -72°; C10-C11-C12-N13 118°; C12-N13-O14-H30 -179° | 0.83 |

C=C[C@@H](Cc1cnccn1)[C@@H]1C[C@H]2NCSC[C@@H]12

| conformer | shape | relative energy (kcal/mol) |
| --- | --- | --- |
| 1 | C1-C2-C3-C4 117°; C2-C3-C4-C5 -178°; C3-C4-C5-C6 71°; C2-C3-C11-C12 163° | 0.00 |
| 2 | C1-C2-C3-C4 118°; C2-C3-C4-C5 -66°; C3-C4-C5-C6 113°; C2-C3-C11-C12 52° | 0.93 |
| 3 | C1-C2-C3-C4 120°; C2-C3-C4-C5 -178°; C3-C4-C5-C6 80°; C2-C3-C11-C12 49° | 1.86 |
| 4 | C1-C2-C3-C4 119°; C2-C3-C4-C5 61°; C3-C4-C5-C6 -94°; C2-C3-C11-C12 172° | 2.07 |
| 5 | C1-C2-C3-C4 118°; C2-C3-C4-C5 65°; C3-C4-C5-C6 -88°; C2-C3-C11-C12 57° | 2.11 |

COC(=O)c1cccc(C(=O)N[C@@H]2N[C@@H]3C[C@@H]4CCC[C@@H]4[C@@H]3S2)c1

| conformer | shape | relative energy (kcal/mol) |
| --- | --- | --- |
| 1 | C1-O2-C3-O4 -1°; O2-C3-C5-C6 178°; C8-C9-C10-O11 13°; C9-C10-N12-C13 -178°; C10-N12-C13-N14 -65° | 0.00 |
| 2 | C1-O2-C3-O4 -1°; O2-C3-C5-C6 -1°; C8-C9-C10-O11 -159°; C9-C10-N12-C13 175°; C10-N12-C13-N14 -71° | 0.05 |
| 3 | C1-O2-C3-O4 0°; O2-C3-C5-C6 -1°; C8-C9-C10-O11 -20°; C9-C10-N12-C13 174°; C10-N12-C13-N14 -73° | 0.51 |
| 4 | C1-O2-C3-O4 0°; O2-C3-C5-C6 -178°; C8-C9-C10-O11 -156°; C9-C10-N12-C13 177°; C10-N12-C13-N14 -171° | 0.96 |
| 5 | C1-O2-C3-O4 0°; O2-C3-C5-C6 0°; C8-C9-C10-O11 9°; C9-C10-N12-C13 -177°; C10-N12-C13-N14 -131° | 2.09 |